## Proton affinities (calculated, gas phase, 298.15 K, ±2 kJ/mol)

### COCc1ccco1 (2-methoxymethylfuran)

ion formed: atom | proton affinity (kJ/mol)
C[OH+]Cc1ccco1: O | 818.3

### COc1ccc(C#N)o1

COc1ccc(C#[NH+])o1: N | 832.0
C[OH+]c1ccc(C#N)o1: O | 699.6